# Conformers, computed (isolated molecules, atoms numbered as in the SMILES, hydrogens last, ±0.4 kJ/mol)

## CC#C/C=C\Cc1ccco1

conformer: shape | relative energy (kJ/mol)
1: C4-C5-C6-C7 121°; C5-C6-C7-C8 -13° | 0.00
2: C4-C5-C6-C7 -125°; C5-C6-C7-C8 111° | 0.50
3: C4-C5-C6-C7 123°; C5-C6-C7-C8 -111° | 0.50
4: C4-C5-C6-C7 125°; C5-C6-C7-C8 -108° | 0.57
5: C4-C5-C6-C7 -119°; C5-C6-C7-C8 109° | 0.58

## CCC(O)(O)CN

1: C1-C2-C3-O4 -60°; C2-C3-O4-H13 -160°; C2-C3-O5-H14 -76°; C2-C3-C6-N7 171°; C3-C6-N7-H17 -167°; hydrogen bond O4-H···N7 2.10 Å | 0.00
2: C1-C2-C3-O4 180°; C2-C3-O4-H13 -73°; C2-C3-O5-H14 -161°; C2-C3-C6-N7 173°; C3-C6-N7-H17 -167°; hydrogen bond O5-H···N7 2.11 Å | 0.86
3: C1-C2-C3-O4 -58°; C2-C3-O4-H13 63°; C2-C3-O5-H14 180°; C2-C3-C6-N7 -176°; C3-C6-N7-H17 71° | 13.19
4: C1-C2-C3-O4 -63°; C2-C3-O4-H13 -177°; C2-C3-O5-H14 50°; C2-C3-C6-N7 57°; C3-C6-N7-H17 62° | 13.20
5: C1-C2-C3-O4 59°; C2-C3-O4-H13 -56°; C2-C3-O5-H14 179°; C2-C3-C6-N7 -65°; C3-C6-N7-H17 68° | 15.26

## CCOC(=O)CC(C)=O

1: C1-C2-O3-C4 179°; C2-O3-C4-O5 0°; O3-C4-C6-C7 -169°; C4-C6-C7-C8 -73° | 0.00
2: C1-C2-O3-C4 180°; C2-O3-C4-O5 -1°; O3-C4-C6-C7 -180°; C4-C6-C7-C8 -69° | 0.12
3: C1-C2-O3-C4 -83°; C2-O3-C4-O5 -1°; O3-C4-C6-C7 164°; C4-C6-C7-C8 74° | 0.48
4: C1-C2-O3-C4 81°; C2-O3-C4-O5 1°; O3-C4-C6-C7 79°; C4-C6-C7-C8 45° | 0.73
5: C1-C2-O3-C4 -82°; C2-O3-C4-O5 -1°; O3-C4-C6-C7 78°; C4-C6-C7-C8 38° | 1.40

## CSc1ccccc1N(C)[C@@H]1CS[C@@]23CCO[C@@H]2CCC[C@H]13

1: C1-S2-C3-C4 5°; C7-C8-N9-C10 -95°; C8-N9-C11-C12 -165°; S13 on C14 equatorial; C15 on C14 axial; O17 on C18 equatorial; C11 on C22 equatorial | 0.00
2: C1-S2-C3-C4 97°; C7-C8-N9-C10 101°; C8-N9-C11-C12 -59°; S13 on C14 equatorial; C15 on C14 axial; O17 on C18 equatorial; C11 on C22 equatorial | 3.34
3: C1-S2-C3-C4 -4°; C7-C8-N9-C10 99°; C8-N9-C11-C12 -145°; S13 on C14 equatorial; C15 on C14 axial; O17 on C18 equatorial; C11 on C22 equatorial | 8.82
4: C1-S2-C3-C4 -119°; C7-C8-N9-C10 65°; C8-N9-C11-C12 -53°; S13 on C14 equatorial; C15 on C14 axial; O17 on C18 equatorial; C11 on C22 equatorial | 12.08
5: C1-S2-C3-C4 60°; C7-C8-N9-C10 103°; C8-N9-C11-C12 -146°; S13 on C14 equatorial; C15 on C14 axial; O17 on C18 equatorial; C11 on C22 equatorial | 13.97

## CSc1ccccc1N(C)[C@@H]1CS[C@@]23CCO[C@H]2CCC[C@@H]13

1: C1-S2-C3-C4 -116°; C7-C8-N9-C10 24°; C8-N9-C11-C12 -150° | 0.00
2: C1-S2-C3-C4 96°; C7-C8-N9-C10 102°; C8-N9-C11-C12 -59° | 2.41
3: C1-S2-C3-C4 120°; C7-C8-N9-C10 92°; C8-N9-C11-C12 -50° | 3.46
4: C1-S2-C3-C4 -124°; C7-C8-N9-C10 58°; C8-N9-C11-C12 -47° | 5.65

## CSc1ccccc1N(C)[C@@H]1CS[C@]23CCO[C@@H]2CCC[C@H]13

1: C1-S2-C3-C4 115°; C7-C8-N9-C10 97°; C8-N9-C11-C12 -54°; S13 on C14 axial; C15 on C14 equatorial; O17 on C18 equatorial; C11 on C22 equatorial | 0.00
2: C1-S2-C3-C4 -124°; C7-C8-N9-C10 57°; C8-N9-C11-C12 -50°; S13 on C14 axial; C15 on C14 equatorial; O17 on C18 equatorial; C11 on C22 equatorial | 2.33
3: C1-S2-C3-C4 131°; C7-C8-N9-C10 -74°; C8-N9-C11-C12 174°; S13 on C14 axial; C15 on C14 equatorial; O17 on C18 equatorial; C11 on C22 equatorial | 8.01
4: C1-S2-C3-C4 -125°; C7-C8-N9-C10 26°; C8-N9-C11-C12 -178°; S13 on C14 axial; C15 on C14 equatorial; O17 on C18 equatorial; C11 on C22 equatorial | 9.60